## Hydrogenation of the C=C bond with [H][H] by substituent (calculated, gas phase, 298.15 K, from a machine-learned potential, ±0.6 kcal/mol)

{"substituent": "mercapto", "molecule": "CS(=O)(=O)C1=CCCC1S", "product": "CS(=O)(=O)C1CCCC1S", "reaction_enthalpy_kcal_per_mol": -29.4}
{"substituent": "bromo", "molecule": "CS(=O)(=O)C1=CCCC1Br", "product": "CS(=O)(=O)C1CCCC1Br", "reaction_enthalpy_kcal_per_mol": -28.2}
{"substituent": "acetamido", "molecule": "CC(=O)NC1CCC=C1S(C)(=O)=O", "product": "CC(=O)NC1CCCC1S(C)(=O)=O", "reaction_enthalpy_kcal_per_mol": -29.4}
{"substituent": "H", "molecule": "CS(=O)(=O)C1=CCCC1", "product": "CS(=O)(=O)C1CCCC1", "reaction_enthalpy_kcal_per_mol": -29.2}
{"substituent": "silyl", "molecule": "CS(=O)(=O)C1=CCCC1[SiH3]", "product": "CS(=O)(=O)C1CCCC1[SiH3]", "reaction_enthalpy_kcal_per_mol": -28.8}